Distorted molecules, calculated positions (Å), displacements from the relaxed shape (Å), forces (eV/Å, ±0.009) and work on the way back, half of force times distance (eV). Atoms in the order of the SMILES, hydrogens last

**COC(=O)/C=C\[C@H](O)CO**

atom x y z dx dy dz Fx Fy Fz work
C1 -1.530 -3.522 0.457 0.006 -0.051 0.037 2.466 1.441 -2.668 0.079
O2 -1.815 -2.116 0.644 -0.020 -0.032 -0.028 0.920 0.185 0.772 0.023
C3 -0.783 -1.288 0.389 0.013 -0.030 0.044 1.395 -0.117 -2.684 0.048
O4 0.282 -1.628 -0.179 0.034 0.024 -0.042 -2.256 -0.033 1.734 0.075
C5 -1.131 0.132 0.596 0.011 -0.007 -0.057 0.584 -0.060 0.888 0.022
C6 -0.377 1.194 0.257 0.052 0.000 0.020 -3.462 0.024 1.581 0.074
C7 0.766 1.091 -0.569 -0.049 -0.067 0.052 3.301 2.283 -3.018 0.236
O8 1.884 0.499 0.074 -0.022 -0.045 0.029 2.355 11.128 -1.397 0.297
C9 1.276 2.570 -0.889 -0.002 0.007 0.057 0.253 -0.925 -1.961 0.059
O10 1.666 3.205 0.321 0.054 -0.063 0.089 -7.573 7.611 -6.136 0.717
H11 -0.637 -3.830 1.027 0.014 -0.039 0.064 -0.329 0.288 -0.379 0.020
H12 -1.325 -3.604 -0.687 0.058 0.033 -0.044 -0.388 -0.518 2.130 0.067
H13 -2.359 -4.035 0.799 0.057 -0.039 0.030 -1.706 -0.936 0.355 0.025
H14 -1.957 0.307 1.225 0.077 0.027 -0.021 -1.036 0.050 0.477 0.044
H15 -0.786 2.195 0.591 -0.014 0.018 0.054 0.822 -1.208 -0.526 0.031
H16 0.565 0.602 -1.575 -0.029 -0.025 -0.022 0.076 0.320 1.227 0.019
H17 1.697 -0.299 0.166 0.030 0.089 0.039 -2.452 -11.326 1.370 0.514
H18 2.146 2.484 -1.654 0.014 -0.017 -0.028 -1.096 0.089 1.447 0.029
H19 0.484 3.139 -1.479 0.004 0.018 -0.043 0.798 -0.459 1.356 0.032
H20 2.161 2.652 0.672 -0.060 -0.052 -0.044 7.330 -7.838 5.432 0.136

Sum of the work: 2.546 eV. Energy above the relaxed shape: 2.340 eV

**N=C(CCC(=O)O)OCCO**

atom x y z dx dy dz Fx Fy Fz work
N1 -1.578 -0.036 1.007 0.030 0.017 0.088 0.069 1.642 -5.759 0.238
C2 -0.652 -0.201 0.007 0.084 0.147 -0.043 -3.478 -3.457 7.549 0.562
C3 -0.880 -0.241 -1.521 -0.110 -0.154 -0.088 4.097 6.372 4.961 0.934
C4 -0.151 1.315 -1.771 0.019 0.041 0.000 -2.161 -5.918 -0.843 0.142
C5 -0.901 2.358 -1.408 0.186 -0.049 -0.008 -10.936 5.968 4.083 1.180
O6 -2.315 2.165 -0.871 -0.065 -0.138 0.237 8.243 1.775 -3.165 0.765
O7 -0.383 3.687 -1.586 0.073 0.093 -0.128 -3.669 -2.342 2.382 0.395
O8 0.404 -0.903 0.685 -0.027 0.029 0.283 -0.379 3.363 -14.996 2.068
C9 0.462 -1.297 1.858 -0.133 -0.094 0.058 10.025 10.016 5.044 0.991
C10 1.896 -1.814 1.868 -0.030 0.077 -0.070 -2.550 -6.529 5.834 0.417
O11 1.730 -3.294 1.301 -0.227 -0.167 0.050 1.308 2.961 1.855 0.349
H12 -2.380 0.392 0.417 0.014 -0.013 -0.050 1.034 -0.497 1.708 0.032
H13 -1.885 -0.120 -1.658 -0.086 0.006 0.121 -2.251 -0.534 -1.263 -0.019
H14 -0.092 -0.781 -1.830 0.109 0.085 0.105 1.442 -2.966 -2.209 0.163
H15 0.020 1.441 -2.754 0.006 0.084 0.090 0.820 0.151 -3.753 0.160
H16 0.717 1.464 -1.314 -0.074 0.042 -0.034 4.106 -0.290 2.040 0.193
H17 -1.127 4.202 -1.061 -0.014 -0.063 0.170 2.000 -1.148 -1.607 0.114
H18 0.542 -0.229 2.419 -0.020 0.040 0.058 -0.978 -2.694 0.738 0.023
H19 -0.091 -1.974 2.049 0.130 -0.134 -0.089 -7.707 -8.157 3.667 0.118
H20 2.647 -1.189 1.570 -0.074 0.039 -0.014 1.740 1.231 -1.731 0.028
H21 2.165 -2.178 2.975 0.057 -0.066 -0.013 -0.455 1.202 -2.130 0.039
H22 1.657 -3.054 0.412 -0.046 -0.107 0.069 -0.318 -0.149 -2.404 0.068

Sum of the work: 8.962 eV. Energy above the relaxed shape: 9.592 eV

**CC#[N+][O-]**

atom x y z dx dy dz Fx Fy Fz work
C1 0.193 0.884 0.152 0.140 -0.083 0.143 -4.175 2.321 -4.239 0.692
C2 -0.030 -0.490 0.004 0.000 0.000 0.000 0.239 -1.875 0.330 0.000
N3 -0.090 -1.647 -0.015 0.000 0.000 0.000 0.138 -0.037 0.144 0.000
O4 -0.155 -2.858 -0.032 0.000 0.000 0.000 -0.115 -0.014 -0.112 0.000
H5 1.056 1.288 -0.260 0.000 0.000 0.000 1.910 0.327 -0.153 0.000
H6 -0.651 1.387 -0.705 0.000 0.000 0.000 2.107 -1.156 2.136 0.000
H7 -0.181 1.354 0.998 0.000 0.000 0.000 -0.105 0.433 1.896 0.000

Sum of the work: 0.692 eV. Energy above the relaxed shape: 0.855 eV